Enthalpies of isomers of C5H7NO3 (computed, isolated molecules, 298.15 K, machine-learned potential, ±0.19 kcal/mol):

| isomer | relative enthalpy (kcal/mol) |
| --- | --- |
| CC(=O)[C@H]1O[C@@H]1C(N)=O | 0.0 |
| CC(=O)[C@H]1O[C@H]1C(N)=O | 0.9 |